Conformers of c1ccc(/N=N/c2nc3c(s2)N[C@H]2CCSC[C@@H]32)cc1, calculated (gas phase, atoms numbered as in the SMILES, hydrogens last, ±0.4 kJ/mol):

| conformer | shape | ΔE (kJ/mol) |
| --- | --- | --- |
| 1 | C3-C4-N5-N6 3°; N5-N6-C7-N8 -178° | 0.00 |
| 2 | C3-C4-N5-N6 -179°; N5-N6-C7-N8 180° | 3.97 |
| 3 | C3-C4-N5-N6 180°; N5-N6-C7-N8 0° | 11.22 |
| 4 | C3-C4-N5-N6 -177°; N5-N6-C7-N8 1° | 21.59 |